Bonds broken and formed, calculated (isolated molecules, 298.15 K, bond dissociation enthalpies in kJ/mol, from a machine-learned potential, ±1.9 kJ/mol)

C=CCC1=CCC1 + F → FCC1=CCC1 + C=C
Broken: C-C in C=CCC1=CCC1 357.1, F-H in F 570.3
Formed: C-F in FCC1=CCC1 402.1, C-H in C=C 462.1
ΔH = 927.4 - 864.2 = 63.2 kJ/mol